**Conformers of FC(F)[C@@H]1CCC[C@@H](/N=C\c2ccnc(Br)n2)C1 (calculated, gas phase, atoms numbered as in the SMILES, hydrogens last, from a machine-learned potential, ±0.1 kcal/mol)**

conformer: shape, relative energy (kcal/mol)
1: F1-C2-C4-C5 64°; C7-C8-N9-C10 -94°; N9-C10-C11-C12 -161°; C2 on C4 equatorial; N9 on C8 axial, 0.00
2: F1-C2-C4-C5 56°; C7-C8-N9-C10 -144°; N9-C10-C11-C12 153°; C2 on C4 axial; N9 on C8 equatorial, 0.41
3: F1-C2-C4-C5 -65°; C7-C8-N9-C10 -131°; N9-C10-C11-C12 -46°; C2 on C4 axial; N9 on C8 equatorial, 0.64
4: F1-C2-C4-C5 -59°; C7-C8-N9-C10 -133°; N9-C10-C11-C12 -39°; C2 on C4 equatorial; N9 on C8 axial, 1.08
5: F1-C2-C4-C5 59°; C7-C8-N9-C10 -94°; N9-C10-C11-C12 -156°; C2 on C4 axial; N9 on C8 equatorial, 1.50